Isomers, calculated (gas phase, 298.15 K)

C7H13NO2S (±0.9 kJ/mol)

isomer: enthalpy above the lowest of these (kJ/mol)
- CS[C@@H]1C(=O)OC[C@@H]1N(C)C: 0
- CS[C@@H]1C(=O)OC[C@H]1N(C)C: 3

C16H18N4O (±1.3 kJ/mol)

- NC(=O)[C@@H]1C[C@H](Cc2ccnnc2)Cc2ccc(N)cc21: 8
- NC(=O)[C@@H]1C[C@@H](Cc2ccnnc2)Cc2ccc(N)cc21: 0

C13H16N2O2 (±3 kJ/mol)

- CCc1cccc(Oc2c[nH]cc2CCO)n1: 6
- CCOc1ccc2cccc(N)c2c1NOC: 157
- CC(=O)N[C@@H](c1ccccc1)[C@@H]1C[C@H]1/C=N\O: 142
- O=C(c1ccncn1)[C@@]12CCCC[C@@H]1CCO2: 0
- O=C(Cc1ccnnc1)[C@@]12CCC[C@@H]1OCC2: 98

C6H9FN4S (±2 kJ/mol)

- CNc1ncc([C@@H](N)S)c(F)n1: 0
- NNc1cccc(S[C@@H](N)F)n1: 95

C6H4F3N (±1.9 kJ/mol)

- N#CCC#CCC(F)(F)F: 173
- N#CCC=C=CC(F)(F)F: 176
- C=C(C#N)/C=C/C(F)(F)F: 105
- FC(F)(F)c1cccnc1 (3-trifluoromethylpyridine): 2
- N#C[C@@H]1[C@@H]2[C@H]1[C@H]2C(F)(F)F: 222
- Fc1ncccc1C(F)F: 31
- Fc1cncc(C(F)F)c1: 59
- FC(F)(F)c1ccccn1 (2-trifluoromethylpyridine): 0

C5H7BrS (±1.4 kJ/mol)

- C#CC[C@@H](Br)SC: 147
- CSC1=C[C@@H](Br)C1: 100
- C=CCS/C=C\Br: 98
- SC1=CCC[C@@H]1Br: 0
- C=CS[C@@H](Br)C=C: 105
- S/C=C(\Br)C1CC1: 103